Computed isomers (gas phase, 298.15 K):

C9H14O2 (±0.5 kcal/mol)

isomer	ΔH relative to the lowest isomer listed (kcal/mol)
C=CCC(=C)CO/C=C/OC	62.0
C=C(CO/C=C\C1CC1)OC	60.7
C=C(C)C(=C)CO/C=C/OC	57.0
C=CC/C=C\OCC(=C)OC	55.6
C=C(O)CO/C=C/C1CCC1	48.2
C=C(CC)CO/C=C/C(C)=O	26.0
C=C(/C=C/C(C)C)OC(C)=O	9.3
C=C(/C=C/C(C)(C)C)C(=O)O	0.0

C6H7F3O (±0.2 kcal/mol)

isomer	ΔH relative to the lowest isomer listed (kcal/mol)
C[C@H](C=O)/C=C\C(F)(F)F	1.6
C[C@H](C=O)/C=C/C(F)(F)F	0.0